Calculated enthalpies of isomers of C10H18N8O4S (isolated molecules, 298.15 K, ±0.3 kcal/mol)

isomer	relative enthalpy (kcal/mol)
CO[C@H](c1nnno1)[C@@H](n1ncnc1CN)S(=O)(=O)NC(C)C	1.1
CO[C@H](c1nnno1)[C@H](n1ncnc1CN)S(=O)(=O)NC(C)C	0.0